# Tautomeric equilibria, computed (isolated molecules, 298.15 K, ±0.3 kcal/mol)

| tautomer A | tautomer B | ΔH (A to B) (kcal/mol) | ΔG (A to B) (kcal/mol) | B at equilibrium (%) |
| --- | --- | --- | --- | --- |
| CC(=O)NCOO | CC(O)=NCOO | 13.5 | 13.0 | <1 |
| CC(=O)NCOO | C=C(O)NCOO | 24.0 | 23.8 | <1 |
| CC(=O)OCOO | C=C(O)OCOO | 26.0 | 25.9 | <1 |
| NC(=O)COO | NC(O)=COO | 22.3 | 21.7 | <1 |
| NC(=O)COO | N=C(O)COO | 12.6 | 12.9 | <1 |